Bond strengths, computed (isolated molecules, 298.15 K, some bonds left out, from a machine-learned potential, ±0.6 kcal/mol):

COCC=CC(=O)COC:

| bond | radicals formed | bond dissociation enthalpy (kcal/mol) |
| --- | --- | --- |
| C-O | methyl radical ([CH3]) + COCC(=O)C=CC[O] | 84.1 |
| C-O | methoxy radical (C[O]) + [CH2]C=CC(=O)COC | 66.8 |
| C-C | [CH2]OC + [CH]=CC(=O)COC | 98.0 |
| C-C | [CH]=CCOC + COC[C]=O | 96.4 |
| C-C | COCC=C[C]=O + [CH2]OC | 77.9 |
| C-O | [CH2]C(=O)C=CCOC + methoxy radical (C[O]) | 77.1 |
| C-O | COCC=CC(=O)C[O] + methyl radical ([CH3]) | 84.0 |
| C-H | [CH2]OCC=CC(=O)COC + hydrogen atom ([H]) | 96.6 |
| C-H | CO[CH]C=CC(=O)COC + hydrogen atom ([H]) | 75.6 |
| C-H | COC[C]=CC(=O)COC + hydrogen atom ([H]) | 109.9 |
| C-H | COCC=[C]C(=O)COC + hydrogen atom ([H]) | 109.8 |
| C-H | CO[CH]C(=O)C=CCOC + hydrogen atom ([H]) | 83.3 |
| C-H | [CH2]OCC(=O)C=CCOC + hydrogen atom ([H]) | 96.7 |

benzylcyclobutane (c1ccc(CC2CCC2)cc1):

| bond | radicals formed | bond dissociation enthalpy (kcal/mol) |
| --- | --- | --- |
| C-C | phenyl radical ([c]1ccccc1) + [CH2]C1CCC1 | 102.2 |
| C-C | benzyl radical ([CH2]c1ccccc1) + [CH]1CCC1 | 78.7 |
| C-H | [c]1ccc(CC2CCC2)cc1 + hydrogen atom ([H]) | 112.8 |
| C-H | [c]1cccc(CC2CCC2)c1 + hydrogen atom ([H]) | 112.4 |
| C-H | [c]1ccccc1CC1CCC1 + hydrogen atom ([H]) | 112.5 |
| C-H | [CH](c1ccccc1)C1CCC1 + hydrogen atom ([H]) | 87.8 |
| C-H | c1ccc(C[C]2CCC2)cc1 + hydrogen atom ([H]) | 98.3 |
| C-H | [CH]1CCC1Cc1ccccc1 + hydrogen atom ([H]) | 100.4 |
| C-H | [CH]1CC(Cc2ccccc2)C1 + hydrogen atom ([H]) | 100.0 |

CC(C)C1(S(C)(=O)=O)CSC(S(N)(=O)=O)CC1B(O)OC(N)=O:

| bond | radicals formed | bond dissociation enthalpy (kcal/mol) |
| --- | --- | --- |
| C-C | methyl radical ([CH3]) + C[CH]C1(S(C)(=O)=O)CSC(S(N)(=O)=O)CC1B(O)OC(N)=O | 83.4 |
| C-S | CC(C)C1([S](=O)=O)CSC(S(N)(=O)=O)CC1B(O)OC(N)=O + methyl radical ([CH3]) | 71.5 |
| C-S | CC(C)C1(S(C)(=O)=O)CS[CH]CC1B(O)OC(N)=O + N[S](=O)=O | 68.6 |
| N-S | CC(C)C1(S(C)(=O)=O)CSC([S](=O)=O)CC1B(O)OC(N)=O + amino radical ([NH2]) | 81.2 |
| B-O | CC(C)C1(S(C)(=O)=O)CSC(S(N)(=O)=O)CC1[B]O + NC([O])=O | 143.9 |
| C-O | CC(C)C1(S(C)(=O)=O)CSC(S(N)(=O)=O)CC1B([O])O + N[C]=O | 108.6 |
| C-N | CC(C)C1(S(C)(=O)=O)CSC(S(N)(=O)=O)CC1B(O)O[C]=O + amino radical ([NH2]) | 111.7 |
| C-H | [CH2]C(C)C1(S(C)(=O)=O)CSC(S(N)(=O)=O)CC1B(O)OC(N)=O + hydrogen atom ([H]) | 103.0 |
| C-H | C[C](C)C1(S(C)(=O)=O)CSC(S(N)(=O)=O)CC1B(O)OC(N)=O + hydrogen atom ([H]) | 93.7 |
| C-H | [CH2]S(=O)(=O)C1(C(C)C)CSC(S(N)(=O)=O)CC1B(O)OC(N)=O + hydrogen atom ([H]) | 106.3 |
| C-H | CC(C)C1(S(C)(=O)=O)[CH]SC(S(N)(=O)=O)CC1B(O)OC(N)=O + hydrogen atom ([H]) | 95.9 |
| N-H | CC(C)C1(S(C)(=O)=O)CSC(S([NH])(=O)=O)CC1B(O)OC(N)=O + hydrogen atom ([H]) | 110.0 |
| N-H | CC(C)C1(S(C)(=O)=O)CSC(S(N)(=O)=O)CC1B(O)OC([NH])=O + hydrogen atom ([H]) | 118.1 |

NC(CCO)C(=O)NCc1ccccc1:

| bond | radicals formed | bond dissociation enthalpy (kcal/mol) |
| --- | --- | --- |
| C-N | amino radical ([NH2]) + O=C([CH]CCO)NCc1ccccc1 | 83.7 |
| C-C | N[CH]C(=O)NCc1ccccc1 + [CH2]CO | 81.4 |
| C-C | [CH2]C(N)C(=O)NCc1ccccc1 + [CH2]O | 90.4 |
| C-O | [CH2]CC(N)C(=O)NCc1ccccc1 + hydroxyl radical ([OH]) | 97.5 |
| C-C | N[CH]CCO + O=[C]NCc1ccccc1 | 85.5 |
| C-N | NC([C]=O)CCO + [NH]Cc1ccccc1 | 99.9 |
| C-N | [NH]C(=O)C(N)CCO + benzyl radical ([CH2]c1ccccc1) | 89.7 |
| C-C | [CH2]NC(=O)C(N)CCO + phenyl radical ([c]1ccccc1) | 96.2 |
| N-H | [NH]C(CCO)C(=O)NCc1ccccc1 + hydrogen atom ([H]) | 100.5 |
| C-H | N[C](CCO)C(=O)NCc1ccccc1 + hydrogen atom ([H]) | 85.9 |
| C-H | NC([CH]CO)C(=O)NCc1ccccc1 + hydrogen atom ([H]) | 99.1 |
| C-H | NC(C[CH]O)C(=O)NCc1ccccc1 + hydrogen atom ([H]) | 96.0 |
| O-H | NC(CC[O])C(=O)NCc1ccccc1 + hydrogen atom ([H]) | 108.6 |
| N-H | NC(CCO)C(=O)[N]Cc1ccccc1 + hydrogen atom ([H]) | 111.4 |
| C-H | NC(CCO)C(=O)N[CH]c1ccccc1 + hydrogen atom ([H]) | 82.3 |
| C-H | NC(CCO)C(=O)NCc1[c]cccc1 + hydrogen atom ([H]) | 112.4 |
| C-H | NC(CCO)C(=O)NCc1c[c]ccc1 + hydrogen atom ([H]) | 112.5 |
| C-H | NC(CCO)C(=O)NCc1cc[c]cc1 + hydrogen atom ([H]) | 112.8 |